**Reaction enthalpies from bond strengths (computed, isolated molecules, 298.15 K, bond dissociation enthalpies in kcal/mol, ±0.5 kcal/mol)**

NCCC(O)CN + hydrogen bromide (Br) → NCCBr + ethanolamine (NCCO); broken C-C in NCCC(O)CN 87.4, Br-H in hydrogen bromide (Br) 87.2; formed C-Br in NCCBr 72.3, C-H in ethanolamine (NCCO) 93.8; ΔH 174.6 - 166.1 = 8.5 kcal/mol

O=C(O)CC(O)CCO + ammonia (N) → hydroxylamine (NO) + O=C(O)CCCCO; broken O-C in O=C(O)CC(O)CCO 96.5, N-H in ammonia (N) 107.2; formed O-N in hydroxylamine (NO) 63.6, C-H in O=C(O)CCCCO 98.8; ΔH 203.7 - 162.4 = 41.3 kcal/mol

O=CCC(O)CBr + hydrogen peroxide (OO) → water (O) + O=CCC(O)(O)CBr; broken H-C in O=CCC(O)CBr 89.2, O-O in hydrogen peroxide (OO) 50.1; formed H-O in water (O) 118.6, C-O in O=CCC(O)(O)CBr 92.8; ΔH 139.3 - 211.4 = -72.1 kcal/mol

O=CCC(O)CC1CC1 + hydrogen chloride (Cl) → O=CC(Cl)C(O)CC1CC1 + hydrogen ([H][H]); broken C-H in O=CCC(O)CC1CC1 92.9, Cl-H in hydrogen chloride (Cl) 103.0; formed C-Cl in O=CC(Cl)C(O)CC1CC1 75.1, H-H in hydrogen ([H][H]) 104.1; ΔH 195.9 - 179.2 = 16.7 kcal/mol

O=CCC(O)C[N+](=O)[O-] + chlorine (ClCl) → O=CCC(O)(Cl)C[N+](=O)[O-] + hydrogen chloride (Cl); broken C-H in O=CCC(O)C[N+](=O)[O-] 94.4, Cl-Cl in chlorine (ClCl) 57.8; formed C-Cl in O=CCC(O)(Cl)C[N+](=O)[O-] 80.6, H-Cl in hydrogen chloride (Cl) 103.0; ΔH 152.2 - 183.6 = -31.4 kcal/mol

O=[N+]([O-])CC(O)CCO + hydrogen ([H][H]) → CCC(O)C[N+](=O)[O-] + water (O); broken C-O in O=[N+]([O-])CC(O)CCO 96.0, H-H in hydrogen ([H][H]) 104.1; formed C-H in CCC(O)C[N+](=O)[O-] 102.1, O-H in water (O) 118.6; ΔH 200.1 - 220.7 = -20.6 kcal/mol